**Enthalpies of isomers, calculated (gas phase, 298.15 K)**

C8H13NO (±0.2 kcal/mol):

{"isomer": "CN(/C=C/C1CC1)CC=O", "delta_h_relative_to_the_lowest_isomer_listed_kcal_per_mol": 0.0}
{"isomer": "CN(/C=C\\C1CC1)CC=O", "delta_h_relative_to_the_lowest_isomer_listed_kcal_per_mol": 2.6}

C5H6O3S (±0.4 kcal/mol):

{"isomer": "CS[C@H]1CC(=O)OC1=O", "delta_h_relative_to_the_lowest_isomer_listed_kcal_per_mol": 0.0}
{"isomer": "O=C[C@H]1C(=O)OC[C@@H]1S", "delta_h_relative_to_the_lowest_isomer_listed_kcal_per_mol": 16.3}
{"isomer": "O=C[C@H]1COC(=O)[C@@H]1S", "delta_h_relative_to_the_lowest_isomer_listed_kcal_per_mol": 18.1}
{"isomer": "O=C=C(CS)CC(=O)O", "delta_h_relative_to_the_lowest_isomer_listed_kcal_per_mol": 21.2}
{"isomer": "COC(=O)CC(S)=C=O", "delta_h_relative_to_the_lowest_isomer_listed_kcal_per_mol": 30.4}
{"isomer": "O=CC1=CCCS1(=O)=O", "delta_h_relative_to_the_lowest_isomer_listed_kcal_per_mol": 40.7}
{"isomer": "O=C(O)CC(=S)[C@H]1CO1", "delta_h_relative_to_the_lowest_isomer_listed_kcal_per_mol": 41.2}
{"isomer": "C[S@](=O)C(=C=O)CC=O", "delta_h_relative_to_the_lowest_isomer_listed_kcal_per_mol": 58.8}
{"isomer": "C[S@](=O)[C@@H]1C=C1C(=O)O", "delta_h_relative_to_the_lowest_isomer_listed_kcal_per_mol": 72.3}
{"isomer": "CS(=O)(=O)[C@H]1C=C1C=O", "delta_h_relative_to_the_lowest_isomer_listed_kcal_per_mol": 83.7}
{"isomer": "CS(=O)(=O)C1=C[C@H]1C=O", "delta_h_relative_to_the_lowest_isomer_listed_kcal_per_mol": 88.8}
{"isomer": "C#C[C@H]1O[C@@H]1S(C)(=O)=O", "delta_h_relative_to_the_lowest_isomer_listed_kcal_per_mol": 93.7}

C12H12N4O (±0.7 kcal/mol):

{"isomer": "C[C@H](c1ccnnc1)c1ccc(C(N)=O)nc1", "delta_h_relative_to_the_lowest_isomer_listed_kcal_per_mol": 0.0}
{"isomer": "COc1nccc(/C=C/c2nnccc2C)n1", "delta_h_relative_to_the_lowest_isomer_listed_kcal_per_mol": 24.5}
{"isomer": "C(=C\\c1ccco1)/N=N/[C@H]1Cc2[nH]ccc2N1", "delta_h_relative_to_the_lowest_isomer_listed_kcal_per_mol": 61.1}

C18H35N3O2S (±0.3 kcal/mol):

{"isomer": "N[C@H]1CCC[C@H](N[C@H]2CCC[C@H](S[C@@]3(O)CC[C@@H](O)CCN3)C2)C1", "delta_h_relative_to_the_lowest_isomer_listed_kcal_per_mol": 0.0}
{"isomer": "N[C@H]1CCC[C@H](N[C@H]2CCC[C@@H](S[C@]3(O)CC[C@@H](O)CCN3)C2)C1", "delta_h_relative_to_the_lowest_isomer_listed_kcal_per_mol": 3.3}